**Reaction thermochemistry (calculated, gas phase, 298.15 K, ±3 kJ/mol)**

reaction	ΔH (kJ/mol)
(2-oxopropyl)cyclopropane (CC(=O)CC1CC1) + chlorine (ClCl) → CC(=O)CC1(Cl)CC1 + hydrogen chloride (Cl)	-123
NC(O)C(=O)OCC(F)(F)F → NC(=O)C(=O)OCC(F)(F)F + hydrogen ([H][H])	22